**Computed electron affinities of radicals (gas phase, 298.15 K, ±1.8 kJ/mol)**

radical: anion; electron affinity (kJ/mol)
- C#CCC(C)C[NH]: C#CCC(C)C[NH-]; 94
- C#CCC(C[NH])CC#CC: C#CCC(C[NH-])CC#CC; 102
- C#CC(C[NH])CN: C#CC(C[NH-])CN; 120
- [S]CCC(CCl)C1CC1: [S-]CCC(CCl)C1CC1; 223
- [C]#CCC(C)CN: [C-]#CCC(C)CN; 294
- [C]#CCC(CN)CC#CC: [C-]#CCC(CN)CC#CC; 297
- [C]#CC(CN)CN: [C-]#CC(CN)CN; 315